Computed weakest bonds (gas phase, 298.15 K, machine-learned potential, ±0.02 eV)

molecule	weakest bond	bond dissociation enthalpy (eV)
O=[N+]([O-])N1CCC(Br)CC1	N-N	2.114
N#Cc1ccc(COO)cc1	O-O	1.918
NC1CC(=O)N([N+](=O)[O-])C1	N-N	2.014